## Molecules in contact (calculated, gas phase, best geometry found, against the relaxed molecules far apart, ±0.4 kJ/mol)

{"pair": "CS(=O)(=O)CO with CBr", "binding_energy_kj_per_mol": 26.5, "closest_contact": "O···H 2.24 Å"}
{"pair": "COC(=O)[SiH2]C with c1ccsc1", "binding_energy_kj_per_mol": 19.3, "closest_contact": "O···H 2.75 Å"}
{"pair": "CNC(=O)O with CC#N", "binding_energy_kj_per_mol": 36.9, "closest_contact": "H···N 1.97 Å"}
{"pair": "COCCN with CNC(C)=O", "binding_energy_kj_per_mol": 19.2, "closest_contact": "N···H 2.06 Å"}
{"pair": "[O-][N+]#CCCl with FC(F)F", "binding_energy_kj_per_mol": 17.0, "closest_contact": "O···H 2.46 Å"}
{"pair": "CC(=S)B(O)O with Nc1ccccc1", "binding_energy_kj_per_mol": 21.1, "closest_contact": "H···C 2.35 Å"}
{"pair": "COC[P@@H]CCl with CF", "binding_energy_kj_per_mol": 10.6, "closest_contact": "H···F 2.42 Å"}
{"pair": "COCCC=O with CCO", "binding_energy_kj_per_mol": 26.6, "closest_contact": "O···H 1.93 Å"}
{"pair": "COCOCCl with CCO", "binding_energy_kj_per_mol": 24.0, "closest_contact": "O···H 1.92 Å"}
{"pair": "COC/C=C/P with O", "binding_energy_kj_per_mol": 24.6, "closest_contact": "O···H 1.93 Å"}
{"pair": "CP(C)CC=N with Nc1ccccc1", "binding_energy_kj_per_mol": 32.5, "closest_contact": "N···H 2.15 Å"}
{"pair": "C[SiH2]N(C)C with C=C", "binding_energy_kj_per_mol": 9.7, "closest_contact": "H···H 2.48 Å"}